# Conformers (calculated, isolated molecules, atoms numbered as in the SMILES, hydrogens last, from a machine-learned potential, ±0.1 kcal/mol)

## C=C/C=C\O[C@@H](C=C)OC(F)(F)F

conformer  shape                                                                                      relative energy (kcal/mol)
1          C1-C2-C3-C4 179°; C3-C4-O5-C6 169°; C4-O5-C6-C7 168°; O5-C6-C7-C8 -9°; O5-C6-O9-C10 133°   0.00
2          C1-C2-C3-C4 179°; C3-C4-O5-C6 168°; C4-O5-C6-C7 167°; O5-C6-C7-C8 127°; O5-C6-O9-C10 130°  0.07
3          C1-C2-C3-C4 178°; C3-C4-O5-C6 161°; C4-O5-C6-C7 168°; O5-C6-C7-C8 -4°; O5-C6-O9-C10 -76°   0.91
4          C1-C2-C3-C4 179°; C3-C4-O5-C6 169°; C4-O5-C6-C7 76°; O5-C6-C7-C8 -120°; O5-C6-O9-C10 88°   1.46

## C=C/C=C\O[C@@H](C=C)[N+](=O)[O-]

conformer  shape                                                                                        relative energy (kcal/mol)
1          C1-C2-C3-C4 177°; C3-C4-O5-C6 147°; C4-O5-C6-C7 163°; O5-C6-C7-C8 -5°; O5-C6-N9-O10 -15°     0.00
2          C1-C2-C3-C4 -180°; C3-C4-O5-C6 -171°; C4-O5-C6-C7 168°; O5-C6-C7-C8 -3°; O5-C6-N9-O10 170°   0.11
3          C1-C2-C3-C4 177°; C3-C4-O5-C6 146°; C4-O5-C6-C7 170°; O5-C6-C7-C8 -137°; O5-C6-N9-O10 -34°   0.45
4          C1-C2-C3-C4 180°; C3-C4-O5-C6 -173°; C4-O5-C6-C7 173°; O5-C6-C7-C8 -137°; O5-C6-N9-O10 -25°  0.53
5          C1-C2-C3-C4 178°; C3-C4-O5-C6 141°; C4-O5-C6-C7 166°; O5-C6-C7-C8 125°; O5-C6-N9-O10 153°    1.34